**Vibrations, computed (gas phase, harmonic)**

**C[C@H]1C[C@@H]1c1ccc(C(F)(F)F)cc1, C11H11F3**

Vibrational wavenumbers, cm⁻¹: 8, 44, 68, 122, 141, 202, 219, 231, 281, 334, 385, 397, 413, 433, 455, 528, 584, 607, 620, 646, 743, 752, 795, 806, 849, 852, 887, 906, 949, 975, 989, 1013, 1035, 1060, 1092, 1093, 1108, 1133, 1137, 1173, 1203, 1204, 1210, 1222, 1252, 1325, 1344, 1360, 1366, 1416, 1438, 1459, 1498, 1504, 1516, 1565, 1626, 1669, 3034, 3107, 3111, 3138, 3152, 3159, 3181, 3182, 3208, 3210, 3230
Zero-point energy: 122.9 kcal/mol
Entropy at 298.15 K (vibrations below 60 cm^-1 counted as 60): 465.1 J/(mol K)
Rotational constants (GHz): 2.104, 0.282, 0.273

**C=C[C@H](N)C[N+](=O)[O-], C4H8N2O2**

Vibrational wavenumbers, cm⁻¹: 21, 84, 116, 208, 276, 303, 334, 393, 496, 590, 625, 701, 746, 868, 910, 945, 964, 977, 1021, 1026, 1074, 1176, 1217, 1279, 1313, 1332, 1390, 1402, 1417, 1448, 1470, 1601, 1660, 1696, 2962, 3108, 3152, 3166, 3188, 3256, 3508, 3596
Zero-point energy: 81.5 kcal/mol
Entropy at 298.15 K (vibrations below 60 cm^-1 counted as 60): 378.7 J/(mol K)
Rotational constants (GHz): 4.781, 1.175, 1.018